# Computed conformers of c1ccc(N[C@H]2CCN[C@@H]3CCCCC[C@@H]32)cc1 (isolated molecules, atoms numbered as in the SMILES, hydrogens last, ±0.1 kcal/mol)

conformer	shape	relative energy (kcal/mol)
1	C3-C4-N5-C6 165°; C4-N5-C6-C7 88°; N5 on C6 axial; C11 on C10 equatorial; C15 on C16 axial	0.00
2	C3-C4-N5-C6 -166°; C4-N5-C6-C7 151°; N5 on C6 axial; C11 on C10 equatorial; C15 on C16 axial	0.80
3	C3-C4-N5-C6 162°; C4-N5-C6-C7 89°; N5 on C6 axial; C11 on C10 equatorial; C15 on C16 axial	1.40
4	C3-C4-N5-C6 -30°; C4-N5-C6-C7 176°; hydrogen bond N5-H···N9 2.24 Å	1.54
5	C3-C4-N5-C6 22°; C4-N5-C6-C7 70°; hydrogen bond N5-H···N9 2.23 Å	2.73